**Geometry of CC(=O)NCN(C=O)Cc1ccccc1, C11H14N2O2 (calculated, isolated molecules, Å, at the energy minimum)**

Rotational constants (GHz): 0.936, 0.388, 0.296

29
CC(=O)NCN(C=O)Cc1ccccc1
H -1.641 -1.146 4.246
H -2.882 -1.269 -1.154
H 0.217 -2.417 0.302
H -1.031 0.490 4.593
H 1.016 1.997 0.180
H 0.850 -0.762 0.496
N -1.058 -0.905 -0.285
C -0.022 -1.401 0.599
H 3.044 2.636 -1.097
C -0.779 -0.485 4.190
N -0.415 -1.420 1.986
H 0.020 -0.915 4.793
C 1.459 0.807 -3.469
H -1.144 1.118 0.241
O 0.233 0.711 2.375
H -1.972 0.666 -1.254
C 2.281 2.030 -1.565
C 2.442 1.594 -2.874
C -1.073 0.505 -0.658
C 0.320 0.461 -2.754
H 1.581 0.469 -4.488
H -0.444 -0.152 -3.216
H 3.328 1.863 -3.431
C -2.118 -1.716 -0.501
C 1.139 1.682 -0.848
C 0.152 0.898 -1.440
H -0.991 -2.185 2.290
C -0.285 -0.320 2.776
O -2.227 -2.835 -0.031